Dissociation curves of NC=O and Oc1ccccc1, O···H (computed, isolated molecules, molecules kept rigid in the shapes that they have in contact, zero with the same shapes far apart, ±0.004 eV)

distance (Å)	energy (eV)
1.41	-0.200
1.61	-0.456
1.81	-0.511
2.01	-0.481
2.21	-0.419
2.51	-0.319
2.81	-0.234
3.31	-0.138
3.81	-0.083
4.81	-0.035
5.81	-0.018
7.81	-0.006